## Calculated conformers of NC(=O)C[C@H](C=O)C(F)F (isolated molecules, atoms numbered as in the SMILES, hydrogens last, ±0.004 eV)

conformer: shape, ΔE (eV)
1: H11-N1-C2-O3 -7°; N1-C2-C4-C5 -169°; C2-C4-C5-C6 59°; C4-C5-C6-O7 29°; C4-C5-C8-F9 -174°, 0.000
2: H11-N1-C2-O3 176°; N1-C2-C4-C5 -179°; C2-C4-C5-C6 -165°; C4-C5-C6-O7 13°; C4-C5-C8-F9 66°, 0.004
3: H11-N1-C2-O3 160°; N1-C2-C4-C5 143°; C2-C4-C5-C6 -72°; C4-C5-C6-O7 4°; C4-C5-C8-F9 -178°, 0.017
4: H11-N1-C2-O3 6°; N1-C2-C4-C5 -172°; C2-C4-C5-C6 -62°; C4-C5-C6-O7 -54°; C4-C5-C8-F9 -176°, 0.018
5: H11-N1-C2-O3 -3°; N1-C2-C4-C5 176°; C2-C4-C5-C6 -70°; C4-C5-C6-O7 -149°; C4-C5-C8-F9 53°, 0.043